**Conformers of C=C(C)c1cc(C#CC)[nH]n1 (computed, gas phase, atoms numbered as in the SMILES, hydrogens last, ±0.1 kcal/mol)**

{"conformer": "1", "shape": "C1-C2-C4-C5 0°", "energy_above_the_lowest_kcal_per_mol": 0.00}
{"conformer": "2", "shape": "C1-C2-C4-C5 180°", "energy_above_the_lowest_kcal_per_mol": 0.95}